Geometry of CO/C(CS(C)(=O)=O)=N\CCC(=O)O, C7H13NO5S (calculated, isolated molecules, Å, at the energy minimum):

27
CO/C(CS(C)(=O)=O)=N\CCC(=O)O
O -0.4898 0.4784 1.5441
N -0.8163 -1.3285 0.1823
H -0.2200 2.0713 2.7305
C -2.2251 -0.9579 0.1273
H 2.4366 -0.4143 -2.6142
O -2.3246 2.2309 -0.4376
C 1.8343 -0.8761 -1.8347
H 0.7176 0.6526 3.2310
H -2.1956 -0.5851 -1.9964
O 3.7590 -0.5899 -0.1051
H -2.5531 -0.4435 1.0314
H -2.7958 -1.8786 0.0246
O -0.6401 1.2479 -1.5479
H 1.5221 -2.0359 0.7734
H 1.2308 1.6207 1.8119
C -2.5327 -0.0805 -1.0928
H -3.6067 0.0827 -1.1441
C 1.4171 -0.9662 0.9306
H 2.0041 -1.9482 -1.8041
H 0.7835 -0.6350 -1.9571
C -0.0399 -0.6044 0.8786
C -1.8652 1.2631 -0.9823
S 2.4085 -0.1685 -0.3297
O 2.0951 1.2348 -0.3338
H 1.9101 -0.6903 1.8606
C 0.3837 1.2426 2.3779
H -0.1976 2.0776 -1.3242

Rotational constants (GHz): 0.984, 0.451, 0.429